## Calculated isomers (gas phase, 298.15 K, ±0.2 kcal/mol)

### C10H16O4

{"isomer": "C=C[C@H](OC/C=C/CCO)C(=O)OC", "enthalpy_above_the_lowest_of_these_kcal_per_mol": 0.0}
{"isomer": "C=C[C@H](OC/C=C\\CCO)C(=O)OC", "enthalpy_above_the_lowest_of_these_kcal_per_mol": 2.1}

### C11H12N2O2S

{"isomer": "C(#C[C@@H]1CCCN1)[C@H]1OCc2cnoc2S1", "enthalpy_above_the_lowest_of_these_kcal_per_mol": 0.0}
{"isomer": "C(#C[C@H]1OCc2cnoc2S1)[C@H]1CCCN1", "enthalpy_above_the_lowest_of_these_kcal_per_mol": 1.6}

### C14H18OS

{"isomer": "C=C[C@H](OC/C=C/c1cccs1)C1CCC1", "enthalpy_above_the_lowest_of_these_kcal_per_mol": 0.0}
{"isomer": "C=C[C@H](OC/C=C\\c1cccs1)C1CCC1", "enthalpy_above_the_lowest_of_these_kcal_per_mol": 1.8}

### C10H17NO

{"isomer": "C=C[C@H]1C[C@H](N(C)C)CCC1=O", "enthalpy_above_the_lowest_of_these_kcal_per_mol": 0.0}
{"isomer": "C=C[C@H]1C[C@@H](N(C)C)CCC1=O", "enthalpy_above_the_lowest_of_these_kcal_per_mol": 0.7}

### C14H24F3N3O2

{"isomer": "O/N=C/[C@H](N[C@@H]1NCCCO1)[C@H]1CCCCC[C@H]1C(F)(F)F", "enthalpy_above_the_lowest_of_these_kcal_per_mol": 0.0}
{"isomer": "O/N=C/[C@H](N[C@@H]1NCCCO1)[C@@H]1CCCCC[C@@H]1C(F)(F)F", "enthalpy_above_the_lowest_of_these_kcal_per_mol": 0.1}
{"isomer": "O/N=C/[C@H](N[C@H]1NCCCO1)[C@H]1CCCCC[C@@H]1C(F)(F)F", "enthalpy_above_the_lowest_of_these_kcal_per_mol": 0.8}
{"isomer": "O/N=C/[C@H](N[C@H]1NCCCO1)[C@@H]1CCCCC[C@@H]1C(F)(F)F", "enthalpy_above_the_lowest_of_these_kcal_per_mol": 2.2}

### C9H11NO

{"isomer": "CC[C@H]1O[C@@H]1c1ccncc1", "enthalpy_above_the_lowest_of_these_kcal_per_mol": 0.0}
{"isomer": "CC[C@H]1O[C@H]1c1ccncc1", "enthalpy_above_the_lowest_of_these_kcal_per_mol": 0.7}